## Computed bond strengths of O=C(O)c1ccc2cc(-c3ccccc3)oc2c1 (isolated molecules, 298.15 K, from a machine-learned potential, ±3 kJ/mol)

| bond | radicals formed | bond dissociation enthalpy (kJ/mol) |
| --- | --- | --- |
| C-C | O=C(O)c1ccc2c[c]oc2c1 + [c]1ccccc1 | 536.1 |
| C-H | O=C(O)c1ccc2[c]c(-c3ccccc3)oc2c1 + [H] | 502.2 |
| C-H | O=C(O)c1[c]c2oc(-c3ccccc3)cc2cc1 + [H] | 486.0 |
| C-H | O=C(O)c1[c]cc2cc(-c3ccccc3)oc2c1 + [H] | 478.3 |
| C-H | O=C(O)c1c[c]c2cc(-c3ccccc3)oc2c1 + [H] | 476.3 |
| C-H | O=C(O)c1ccc2cc(-c3cc[c]cc3)oc2c1 + [H] | 473.3 |
| C-H | O=C(O)c1ccc2cc(-c3c[c]ccc3)oc2c1 + [H] | 472.3 |
| C-H | O=C(O)c1ccc2cc(-c3[c]cccc3)oc2c1 + [H] | 472.1 |
| C-O | O=[C]c1ccc2cc(-c3ccccc3)oc2c1 + [OH] | 457.4 |
| O-H | [O]C(=O)c1ccc2cc(-c3ccccc3)oc2c1 + [H] | 457.0 |
| C-C | O=[C]O + [c]1ccc2cc(-c3ccccc3)oc2c1 | 451.4 |